**Vibrations of O=C(Nc1ccnc2ccoc12)N[C@H]1CCC[C@@H]2C[C@@H]21, C15H17N3O2, calculated (gas phase, harmonic)**

Harmonic vibrations (cm^-1): 21, 24, 48, 66, 85, 110, 165, 184, 196, 215, 253, 269, 283, 301, 324, 362, 403, 445, 474, 492, 506, 537, 561, 570, 583, 635, 637, 677, 704, 754, 769, 772, 792, 798, 829, 836, 854, 860, 868, 882, 886, 891, 925, 961, 983, 983, 1026, 1036, 1042, 1051, 1061, 1083, 1090, 1116, 1133, 1139, 1151, 1162, 1164, 1206, 1213, 1220, 1238, 1240, 1285, 1300, 1329, 1340, 1354, 1361, 1367, 1378, 1388, 1397, 1408, 1426, 1430, 1492, 1497, 1505, 1513, 1521, 1529, 1556, 1584, 1633, 1678, 1769, 3025, 3033, 3042, 3080, 3080, 3088, 3107, 3140, 3155, 3168, 3177, 3231, 3259, 3269, 3291, 3620, 3633
Zero-point energy: 8.343 eV
Entropy at 298.15 K (vibrations below 60 cm^-1 counted as 60): 547.1 J/(mol K)
Rotational constants (GHz): 0.920, 0.142, 0.132